# Conformers of CCc1cccc(OC(C)=O)n1 (computed, isolated molecules, atoms numbered as in the SMILES, hydrogens last, ±0.1 kcal/mol)

conformer,shape,relative energy (kcal/mol)
1,C1-C2-C3-C4 -110°; C6-C7-O8-C9 109°; C7-O8-C9-C10 171°,0.00
2,C1-C2-C3-C4 111°; C6-C7-O8-C9 -72°; C7-O8-C9-C10 -178°,0.22
3,C1-C2-C3-C4 -109°; C6-C7-O8-C9 -79°; C7-O8-C9-C10 -176°,0.22
4,C1-C2-C3-C4 -108°; C6-C7-O8-C9 63°; C7-O8-C9-C10 177°,0.24
5,C1-C2-C3-C4 109°; C6-C7-O8-C9 136°; C7-O8-C9-C10 -22°,2.61